Conformers of CC(=O)Nc1cc(Br)[nH]n1, calculated (gas phase, atoms numbered as in the SMILES, hydrogens last, machine-learned potential, ±0.1 kcal/mol)

conformer,shape,ΔE (kcal/mol)
1,C1-C2-N4-C5 179°; C2-N4-C5-C6 1°,0.00
2,C1-C2-N4-C5 0°; C2-N4-C5-C6 1°,3.54
3,C1-C2-N4-C5 0°; C2-N4-C5-C6 -180°,3.55
4,C1-C2-N4-C5 178°; C2-N4-C5-C6 -179°,7.26